**Conformers, calculated (isolated molecules, atoms numbered as in the SMILES, hydrogens last, machine-learned potential, ±0.4 kJ/mol)**

**C=CCNC(=O)NCNC(C)=O**

conformer: shape | relative energy (kJ/mol)
1: C1-C2-C3-N4 122°; C2-C3-N4-C5 159°; C3-N4-C5-O6 -9°; N4-C5-N7-C8 169°; C5-N7-C8-N9 -65° | 0.00
2: C1-C2-C3-N4 112°; C2-C3-N4-C5 -80°; C3-N4-C5-O6 -14°; N4-C5-N7-C8 167°; C5-N7-C8-N9 -66° | 3.07
3: C1-C2-C3-N4 115°; C2-C3-N4-C5 -84°; C3-N4-C5-O6 -6°; N4-C5-N7-C8 -169°; C5-N7-C8-N9 64° | 4.38
4: C1-C2-C3-N4 -121°; C2-C3-N4-C5 -76°; C3-N4-C5-O6 170°; N4-C5-N7-C8 167°; C5-N7-C8-N9 -63° | 5.11
5: C1-C2-C3-N4 -120°; C2-C3-N4-C5 -165°; C3-N4-C5-O6 -176°; N4-C5-N7-C8 -170°; C5-N7-C8-N9 66° | 6.25

**CC(=O)CNC(=O)NCC(C)(C)C**

1: C1-C2-C4-N5 -173°; C2-C4-N5-C6 -158°; C4-N5-C6-O7 -12°; N5-C6-N8-C9 170°; C6-N8-C9-C10 -96° | 0.00
2: C1-C2-C4-N5 -165°; C2-C4-N5-C6 71°; C4-N5-C6-O7 18°; N5-C6-N8-C9 177°; C6-N8-C9-C10 -99° | 0.95
3: C1-C2-C4-N5 161°; C2-C4-N5-C6 -76°; C4-N5-C6-O7 -14°; N5-C6-N8-C9 174°; C6-N8-C9-C10 -98° | 2.69
4: C1-C2-C4-N5 -175°; C2-C4-N5-C6 -156°; C4-N5-C6-O7 -11°; N5-C6-N8-C9 9°; C6-N8-C9-C10 -106° | 3.56
5: C1-C2-C4-N5 -180°; C2-C4-N5-C6 -148°; C4-N5-C6-O7 -11°; N5-C6-N8-C9 10°; C6-N8-C9-C10 -107° | 3.71

**CC(=O)CNC(=O)NCC1CC1**

1: C1-C2-C4-N5 -179°; C2-C4-N5-C6 148°; C4-N5-C6-O7 11°; N5-C6-N8-C9 -167°; C6-N8-C9-C10 77° | 0.00
2: C1-C2-C4-N5 175°; C2-C4-N5-C6 152°; C4-N5-C6-O7 12°; N5-C6-N8-C9 -169°; C6-N8-C9-C10 -171° | 0.88
3: C1-C2-C4-N5 -163°; C2-C4-N5-C6 79°; C4-N5-C6-O7 14°; N5-C6-N8-C9 -169°; C6-N8-C9-C10 80° | 2.82
4: C1-C2-C4-N5 162°; C2-C4-N5-C6 -77°; C4-N5-C6-O7 -14°; N5-C6-N8-C9 171°; C6-N8-C9-C10 170° | 3.64
5: C1-C2-C4-N5 -174°; C2-C4-N5-C6 -152°; C4-N5-C6-O7 -12°; N5-C6-N8-C9 173°; C6-N8-C9-C10 -93° | 4.42

**CC(=O)CNC(=O)NCCN**

1: C1-C2-C4-N5 174°; C2-C4-N5-C6 155°; C4-N5-C6-O7 12°; N5-C6-N8-C9 -168°; C6-N8-C9-C10 -172° | 0.00
2: C1-C2-C4-N5 -173°; C2-C4-N5-C6 -158°; C4-N5-C6-O7 -12°; N5-C6-N8-C9 168°; C6-N8-C9-C10 -76° | 4.13
3: C1-C2-C4-N5 174°; C2-C4-N5-C6 163°; C4-N5-C6-O7 11°; N5-C6-N8-C9 -17°; C6-N8-C9-C10 -178° | 6.55
4: C1-C2-C4-N5 -29°; C2-C4-N5-C6 87°; C4-N5-C6-O7 5°; N5-C6-N8-C9 -166°; C6-N8-C9-C10 85° | 7.72
5: C1-C2-C4-N5 -178°; C2-C4-N5-C6 -147°; C4-N5-C6-O7 -12°; N5-C6-N8-C9 11°; C6-N8-C9-C10 -91° | 8.32

**CC(=O)CNC(=O)NCN(C)C**

1: C1-C2-C4-N5 -175°; C2-C4-N5-C6 -164°; C4-N5-C6-O7 -7°; N5-C6-N8-C9 21°; C6-N8-C9-N10 -73°; hydrogen bond N5-H···N10 2.14 Å | 0.00
2: C1-C2-C4-N5 28°; C2-C4-N5-C6 -88°; C4-N5-C6-O7 -5°; N5-C6-N8-C9 22°; C6-N8-C9-N10 -73°; hydrogen bond N5-H···N10 2.10 Å | 3.34
3: C1-C2-C4-N5 27°; C2-C4-N5-C6 -96°; C4-N5-C6-O7 7°; N5-C6-N8-C9 -25°; C6-N8-C9-N10 73°; hydrogen bond N5-H···N10 2.08 Å | 5.18
4: C1-C2-C4-N5 175°; C2-C4-N5-C6 157°; C4-N5-C6-O7 12°; N5-C6-N8-C9 -166°; C6-N8-C9-N10 99° | 6.09
5: C1-C2-C4-N5 -163°; C2-C4-N5-C6 70°; C4-N5-C6-O7 18°; N5-C6-N8-C9 175°; C6-N8-C9-N10 -94° | 6.58

**CC(=O)CNC(=O)NCNC(C)=O**

1: C1-C2-C4-N5 168°; C2-C4-N5-C6 -64°; C4-N5-C6-O7 -19°; N5-C6-N8-C9 -160°; C6-N8-C9-N10 63° | 0.00
2: C1-C2-C4-N5 179°; C2-C4-N5-C6 -156°; C4-N5-C6-O7 -9°; N5-C6-N8-C9 167°; C6-N8-C9-N10 -66° | 0.18
3: C1-C2-C4-N5 -166°; C2-C4-N5-C6 80°; C4-N5-C6-O7 15°; N5-C6-N8-C9 -169°; C6-N8-C9-N10 68° | 3.36
4: C1-C2-C4-N5 176°; C2-C4-N5-C6 163°; C4-N5-C6-O7 -166°; N5-C6-N8-C9 167°; C6-N8-C9-N10 -66° | 8.13
5: C1-C2-C4-N5 172°; C2-C4-N5-C6 -90°; C4-N5-C6-O7 -24°; N5-C6-N8-C9 -35°; C6-N8-C9-N10 -58°; hydrogen bond N10-H···O3 2.10 Å | 8.49